**Isomers (calculated, gas phase, 298.15 K)**

C4H7N3Si (±0.016 eV):

isomer: relative enthalpy (eV)
Nc1ccnc([SiH3])n1: 0.114
Nc1nccc([SiH3])n1: 0.000

C6H7ClO (±0.016 eV):

ClCCc1ccco1: 0.000
C#C[C@@H](O)/C=C/CCl: 2.019
C#CCO/C=C/CCl: 2.314
CC#C[C@@H]1O[C@@H]1CCl: 2.215
C#CC[C@@H](Cl)[C@@H]1CO1: 2.380
O=C[C@@H]1C[C@H]1/C=C\Cl: 1.038
CC(=O)C1=C[C@@H](Cl)C1: 0.820
C#CCC(=O)CCCl: 1.237

C11H10N2O2 (±0.03 eV):

N#Cc1ccc(C[C@@H](N=O)[C@@H]2CO2)cc1: 3.904
COc1ccc(CC(=O)/N=C/C#N)cc1: 1.577
N#Cc1ccc(C[C@@H](C=O)C(N)=O)cc1: 0.000
COCC(=O)/N=C/c1ccc(C#N)cc1: 1.371
C#CC/C=N\OC(=O)Cc1ccncc1: 3.645
COc1ccc(/C=N/C(=O)CC#N)cc1: 1.148
C=C[C@@H](C#N)Cc1ccc([N+](=O)[O-])cc1: 3.614
C#C/C=N\OC(=O)Cc1ccc(N)cc1: 3.389

C10H19NO (±0.01 eV):

CC(C)(C)[C@@H]1CCC(=O)[C@H](N)C1: 0.000
CC(C)(C)[C@@H]1CCC(=O)[C@@H](N)C1: 0.099